## Electron affinities of radicals, computed (isolated molecules, 298.15 K, from a machine-learned potential, ±0.5 kcal/mol)

radical             anion                electron affinity (kcal/mol)
COC(=N)C[CH]C#N     COC(=N)C[CH-]C#N     43.5
[CH2]C(=O)CC(=N)OC  [CH2-]C(=O)CC(=N)OC  53.1
COC(=N)[CH]C(C)=O   COC(=N)[CH-]C(C)=O   58.5
COC(=N)[CH]C(=O)O   COC(=N)[CH-]C(=O)O   59.4
COC(=N)CB([O])O     COC(=N)CB([O-])O     80.5
COC(=N)CC([O])=O    COC(=N)CC(=O)[O-]    89.8